Calculated tautomeric equilibria (isolated molecules, 298.15 K, ±0.016 eV):

tautomer A: tautomer B | ΔH (A to B) (eV) | ΔG (A to B) (eV)
- COC(O)=CNCF: COC(=O)CNCF | -1.039 | -1.033